Geometry of CC(=O)O/N=C\c1ccc([N+](=O)[O-])cc1, C9H8N2O4, computed (gas phase, Å, at the energy minimum):

Rotational constants (GHz): 1.767, 0.240, 0.212

23
CC(=O)O/N=C\c1ccc([N+](=O)[O-])cc1
C -0.4668 -1.0436 -1.8485
H -3.0519 0.2993 0.6765
O 1.7449 1.8980 3.2536
C 2.3087 1.3834 2.3348
C 3.7911 1.2834 2.1571
H 4.2537 1.7634 3.0117
H -0.6369 0.6302 1.1023
N -4.1565 -0.9211 -1.4035
C -1.8176 -1.2287 -2.0901
H 4.0952 0.2423 2.0891
N 2.2173 0.2596 0.2974
H 4.0957 1.7665 1.2325
H 2.0136 -0.6942 -1.3969
O 1.5039 0.8327 1.3565
C -0.9563 0.1132 0.2152
C -2.7187 -0.7338 -1.1618
H -2.1754 -1.7397 -2.9694
O -4.9310 -0.4910 -0.5630
H 0.2540 -1.4228 -2.5598
C -0.0144 -0.3752 -0.7019
C -2.3125 -0.0683 -0.0170
O -4.4844 -1.4949 -2.4313
C 1.4443 -0.2585 -0.5837